## Calculated geometry (gas phase, Å, at the energy minimum)

31
C13H16O2
H 3.115 2.435 -0.449
C -0.951 -0.329 -0.957
H -4.253 0.929 3.344
H -0.283 -2.871 1.131
H 0.375 -2.830 -1.222
C -1.382 -1.196 0.244
O -1.328 0.512 1.947
H 0.571 -0.740 -2.416
H 3.399 2.369 -2.197
H 1.009 1.717 -2.563
C 2.884 0.396 -1.209
H 0.426 -1.285 1.412
H 3.583 -0.024 -0.488
C -3.404 0.623 2.759
H 0.684 2.590 -1.058
C -2.153 1.133 2.834
H -2.090 -1.924 -0.161
C 1.305 1.827 -1.520
C -3.356 -0.393 1.749
C 1.385 0.446 -0.833
H 1.795 -2.168 -0.418
C 2.839 1.932 -1.374
H 1.278 0.568 0.249
H -1.704 1.900 3.436
C 0.737 -2.000 -0.613
C 0.481 -0.673 -1.331
H -4.163 -1.014 1.403
O -1.647 0.493 -1.496
C -2.080 -0.420 1.292
H 3.019 -0.101 -2.171
C -0.090 -1.902 0.676
SMILES: O=C1[C@@H](C2CCC2)CC[C@H]1c1ccco1

26
C11H12O3
H 0.281 -3.059 -0.623
O -2.819 -1.468 1.027
H 1.972 -1.561 0.817
C -3.558 -0.875 -0.055
O -1.354 1.098 -0.577
C -0.720 0.117 -0.288
H 3.011 4.159 0.713
C 0.586 0.108 0.512
C 1.397 1.331 0.338
H 0.284 0.043 1.562
H -3.423 0.190 -0.166
C 1.778 2.326 1.176
C 2.544 3.246 0.389
H 1.536 2.398 2.222
H -2.665 -2.788 -0.613
C -1.054 -1.317 -0.704
H -4.563 -1.259 -0.171
H 3.004 3.065 -1.788
C 1.236 -1.216 0.095
C 2.565 2.737 -0.864
H 1.738 -1.081 -0.864
H -0.961 -1.348 -1.794
C -2.434 -1.769 -0.317
C 0.044 -2.165 -0.049
O 1.872 1.567 -0.918
H -0.296 -2.478 0.940
SMILES: O=C1[C@H](c2ccco2)CC[C@H]1[C@@H]1CO1

26
C11H12O3
C 0.749 -1.213 -0.062
C -2.355 0.909 2.676
O 0.424 -2.350 -0.296
C 1.490 1.071 -0.282
C -1.901 -0.051 0.716
C 1.597 0.652 1.186
H 2.451 -0.647 -1.177
O -1.048 0.526 2.698
C -2.926 0.584 1.493
C -0.790 -0.061 1.492
H 2.608 0.299 1.402
H 1.361 1.453 1.882
H 1.256 0.579 -3.048
H -3.945 0.770 1.205
H -0.074 -1.217 -4.109
C 0.785 -0.149 -2.394
H 0.556 1.612 -0.444
H 0.873 -1.231 2.084
H -0.138 -2.142 -2.511
H 2.313 1.707 -0.604
O -0.642 -0.077 -2.406
H -1.972 -0.427 -0.290
C -0.001 -1.204 -3.029
H -2.718 1.387 3.566
C 1.435 -0.258 -1.043
C 0.613 -0.524 1.296
SMILES: O=C1[C@@H]([C@H]2CO2)CC[C@H]1c1ccco1

26
C11H12O3
H -3.014 1.565 0.302
C -1.449 -0.742 0.687
C 3.195 0.820 -1.578
C 1.986 0.758 0.293
H -2.393 -0.420 -1.267
C -0.414 -1.357 -1.399
H -2.135 -1.582 0.847
C -0.047 -1.288 0.968
O 0.382 -1.558 2.061
C 2.982 1.497 -0.427
H 3.845 0.975 -2.419
H -0.879 -2.338 -1.507
H 3.470 2.405 -0.121
C -1.801 0.338 1.671
H 1.244 -2.387 -0.366
H 1.559 0.994 1.251
O 2.404 -0.288 -1.636
C 0.708 -1.438 -0.352
H -1.035 0.653 -0.894
C 1.675 -0.311 -0.482
H -3.209 1.986 2.080
O -1.216 1.621 1.433
C -1.415 -0.365 -0.793
H -0.044 -1.048 -2.374
H -1.764 0.031 2.709
C -2.636 1.481 1.313
SMILES: O=C1[C@@H]([C@@H]2CO2)CC[C@H]1c1ccco1

30
C13H15NO
N -3.882 -1.364 -0.802
C 1.139 0.706 2.830
H 2.326 2.142 0.496
C -2.479 0.591 -0.873
H -2.932 -3.166 -1.065
O -0.353 2.192 0.483
H 0.425 1.509 2.731
C 1.948 0.358 1.616
H 1.364 -0.837 -2.348
C 0.845 -0.562 2.078
H -0.008 1.133 -2.072
C 0.020 0.462 -1.204
C -3.708 -0.040 -0.741
H 2.678 1.127 -1.659
H 2.953 0.006 1.807
C 2.405 0.420 -0.873
H 1.621 0.627 3.792
C -1.334 -0.182 -1.071
C 0.389 1.396 -0.035
H 1.131 -1.502 2.525
C 1.236 -0.454 -1.337
H 1.137 -1.305 -0.663
C 1.848 1.174 0.338
H -0.075 -0.597 1.511
H -2.412 1.666 -0.803
C -1.509 -1.561 -1.143
C -2.786 -2.095 -1.006
H -4.602 0.547 -0.576
H 3.291 -0.163 -0.626
H -0.674 -2.226 -1.311
SMILES: O=C1[C@@H](C2CC2)CC[C@H]1c1ccncc1

25
C10H10N2O3
C 0.491 -1.251 -0.228
H -1.801 -1.190 -2.696
C 0.228 0.247 -0.397
H -1.565 3.054 2.889
H -1.742 1.837 0.758
C -0.332 -1.996 -1.299
C -0.728 2.466 2.532
O 1.481 -2.512 -2.635
O 0.289 -4.159 -1.871
N 0.548 -2.975 -1.996
C -1.044 0.281 -1.243
H 1.062 0.581 -1.029
H -1.110 -2.580 -0.812
N 0.356 2.460 3.307
C -0.876 -0.902 -2.203
H 2.272 0.451 1.401
C 1.396 1.741 2.873
H -1.919 0.121 -0.609
O 1.200 -1.789 0.573
C 0.257 1.025 0.887
H 2.272 1.742 3.508
H -0.128 -0.669 -2.960
C -0.828 1.774 1.329
C 1.399 1.019 1.687
H -1.178 1.224 -1.767
SMILES: O=C1[C@H](c2ccncc2)CC[C@H]1[N+](=O)[O-]